**Computed reaction enthalpies from bond strengths (isolated molecules, 298.15 K, bond dissociation enthalpies in kcal/mol, ±0.5 kcal/mol)**

CC(=O)CC(C)(C)C + N -> CC(=O)CC(C)(C)CN + [H][H]
Broken: C-H in CC(=O)CC(C)(C)C 102.4, N-H in N 107.2
Formed: C-N in CC(=O)CC(C)(C)CN 87.9, H-H in [H][H] 104.1
ΔH = 209.6 - 192.0 = 17.6 kcal/mol